Calculated positions (Å), relaxed molecules. Atoms in the order of the SMILES, hydrogens last

C=CO[C@@H](/C=C/CN)CCl

atom x y z
C1 -2.382 -1.034 1.078
C2 -1.624 -0.383 1.960
O3 -0.281 -0.187 1.924
C4 0.452 -0.883 0.932
C5 0.434 -0.203 -0.408
C6 -0.078 1.006 -0.624
C7 -0.090 1.700 -1.951
N8 0.671 0.979 -2.964
C9 1.881 -0.963 1.432
Cl10 2.023 -2.016 2.862
H11 -1.996 -1.474 0.174
H12 -3.439 -1.112 1.276
H13 -2.040 0.080 2.843
H14 0.054 -1.898 0.842
H15 0.870 -0.757 -1.231
H16 -0.536 1.542 0.199
H17 -1.124 1.774 -2.294
H18 0.252 2.732 -1.797
H19 0.535 1.407 -3.868
H20 1.660 1.036 -2.760
H21 2.525 -1.376 0.663
H22 2.228 0.027 1.714

Angles: C1–C2–O3 128°, C2–O3–C4 117°, O3–C4–C5 113°, O3–C4–C9 106°, C5–C4–C9 109°, C4–C5–C6 124°, C5–C6–C7 125°, C6–C7–N8 112°, C4–C9–Cl10 112°

C4 [C@@H]: H14, C5, C9 clockwise seen from O3
C5=C6 E: C4 and C7 on opposite sides

C[S@@](=O)/C=C/C=C\C=C\c1ccc(Cl)cc1

atom x y z
C1 0.003 -4.588 3.378
S2 1.380 -3.488 3.013
O3 1.559 -3.503 1.543
C4 0.536 -1.986 3.424
C5 0.344 -1.066 2.470
C6 -0.276 0.219 2.710
C7 -0.525 1.150 1.761
C8 -0.231 1.028 0.352
C9 -0.507 2.013 -0.523
C10 -0.266 1.991 -1.963
C11 0.248 0.875 -2.636
C12 0.453 0.898 -4.007
C13 0.143 2.047 -4.725
Cl14 0.392 2.074 -6.437
C15 -0.367 3.169 -4.089
C16 -0.568 3.131 -2.715
H17 -0.819 -4.333 2.713
H18 0.348 -5.602 3.194
H19 -0.285 -4.473 4.422
H20 0.274 -1.847 4.466
H21 0.680 -1.326 1.473
H22 -0.558 0.441 3.732
H23 -0.992 2.078 2.072
H24 0.222 0.109 0.003
H25 -0.955 2.925 -0.139
H26 0.489 -0.027 -2.092
H27 0.848 0.034 -4.521
H28 -0.603 4.054 -4.661
H29 -0.967 4.003 -2.214

Angles: C1–S2–O3 107°, C1–S2–C4 96°, O3–S2–C4 107°, S2–C4–C5 119°, C4–C5–C6 124°, C5–C6–C7 125°, C6–C7–C8 126°, C7–C8–C9 122°, C8–C9–C10 127°, C9–C10–C11 123°, C9–C10–C16 119°, C11–C10–C16 118°, C10–C11–C12 121°, C11–C12–C13 119°, C12–C13–Cl14 119°, C12–C13–C15 121°, Cl14–C13–C15 120°, C13–C15–C16 119°, C10–C16–C15 122°

C4=C5 E: S2 and C6 on opposite sides
C6=C7 Z: C5 and C8 on the same side
C8=C9 E: C7 and C10 on opposite sides

CC(=O)COC(=O)/C=C\B(O)O

atom x y z
C1 2.354 1.515 -0.186
C2 2.308 1.251 1.291
O3 3.297 1.100 1.969
C4 0.959 1.215 1.995
O5 -0.168 1.283 1.116
C6 -0.481 0.138 0.491
O7 0.174 -0.873 0.642
C8 -1.674 0.328 -0.358
C9 -2.237 -0.605 -1.143
B10 -1.870 -2.115 -1.433
O11 -0.853 -2.813 -0.890
O12 -2.700 -2.716 -2.333
H13 3.386 1.660 -0.486
H14 1.934 0.663 -0.722
H15 1.755 2.390 -0.437
H16 0.915 0.318 2.608
H17 0.881 2.096 2.627
H18 -2.087 1.326 -0.307
H19 -3.109 -0.258 -1.690
H20 -0.343 -2.271 -0.268
H21 -2.444 -3.628 -2.486

Angles: C1–C2–O3 123°, C1–C2–C4 119°, O3–C2–C4 118°, C2–C4–O5 114°, C4–O5–C6 115°, O5–C6–O7 122°, O5–C6–C8 110°, O7–C6–C8 128°, C6–C8–C9 126°, C8–C9–B10 132°, C9–B10–O11 127°, C9–B10–O12 114°, O11–B10–O12 120°

C8=C9 Z: C6 and B10 on the same side